Calculated reaction energies (isolated molecules, 298.15 K, from a machine-learned potential, ±3 kJ/mol)

reaction                                                                        type                                             heat of reaction (kJ/mol)  Gibbs energy of reaction (kJ/mol)
Fc1ncco1 + ClCl (chlorine) = Fc1nc(Cl)co1 + Cl (hydrogen chloride)              chlorination of the aromatic ring                -107                       -105
Fc1ncco1 + O[N+](=O)[O-] (nitric acid) = O=[N+]([O-])c1cnc(F)o1 + O (water)     nitration of the aromatic ring with nitric acid  -88                        -83
Fc1ncco1 + ClCl (chlorine) = Fc1ncc(Cl)o1 + Cl (hydrogen chloride)              chlorination of the aromatic ring                -102                       -100
Fc1ncco1 + O[N+](=O)[O-] (nitric acid) = O=[N+]([O-])c1coc(F)n1 + O (water)     nitration of the aromatic ring with nitric acid  -96                        -91
C#Cc1coc(C=C)n1 + Cl (hydrogen chloride) = C#Cc1coc(C(C)Cl)n1                   addition of hydrogen chloride to the C=C bond    -51                        -7
C#Cc1coc(C=C)n1 + Br (hydrogen bromide) = C#Cc1coc(CCBr)n1                      addition of hydrogen bromide to the C=C bond     -60                        -15
C#Cc1coc(C=C)n1 + ClCl (chlorine) = C#Cc1nc(C=C)oc1Cl + Cl (hydrogen chloride)  chlorination of the aromatic ring                -107                       -105
C#Cc1coc(C=C)n1 + Cl (hydrogen chloride) = C#Cc1coc(CCCl)n1                     addition of hydrogen chloride to the C=C bond    -52                        -11